**Computed effects of one substituent (gas phase, 298.15 K, ±2 kJ/mol)**

Bond dissociation enthalpy:

substituent,molecule,product,bond dissociation enthalpy (kJ/mol)
cyclopropyl,NCC(N)CC1CC1,N[CH]CN + [CH2]C1CC1,332.0
H,CC(N)CN,[CH3] + N[CH]CN,344.9
nitro,NCC(N)C[N+](=O)[O-],N[CH]CN + [CH2][N+](=O)[O-],351.8
hydroxymethyl,NCC(N)CCO,N[CH]CN + [CH2]CO,351.9
methylsulfonyl,CS(=O)(=O)CC(N)CN,[CH2]S(C)(=O)=O + N[CH]CN,362.5

Hydration of the carbonyl group with O:

substituent,molecule,product,reaction enthalpy (kJ/mol)
carboxy,O=C(O)CC(=O)Cc1cccs1,O=C(O)CC(O)(O)Cc1cccs1,-38.7
methylthio,CSCC(=O)Cc1cccs1,CSCC(O)(O)Cc1cccs1,-35.5
cyclopropyl,O=C(Cc1cccs1)CC1CC1,OC(O)(Cc1cccs1)CC1CC1,-31.8
4-aminophenyl,Nc1ccc(CC(=O)Cc2cccs2)cc1,Nc1ccc(CC(O)(O)Cc2cccs2)cc1,-31.1
trimethylsilyl,C[Si](C)(C)CC(=O)Cc1cccs1,C[Si](C)(C)CC(O)(O)Cc1cccs1,-16.5

Hydrolysis of the C(=O)-N bond with O:

substituent,molecule,product,reaction enthalpy (kJ/mol)
ethyl,CCCC(=O)NCC#N,CCCC(=O)O + N#CCN,13.2
acetoxy,CC(=O)OCC(=O)NCC#N,CC(=O)OCC(=O)O + N#CCN,18.9
carboxy,N#CCNC(=O)CC(=O)O,N#CCN + O=C(O)CC(=O)O,26.6
ethynyl,C#CCC(=O)NCC#N,C#CCC(=O)O + N#CCN,26.7
fluoro,N#CCNC(=O)CF,N#CCN + O=C(O)CF,28.9